## Tautomeric equilibria (computed, gas phase, 298.15 K, machine-learned potential, ±3 kJ/mol)

| tautomer A | tautomer B | ΔH (A to B) (kJ/mol) | ΔG (A to B) (kJ/mol) |
| --- | --- | --- | --- |
| OC(CC(F)(F)F)=NCCc1ccccc1 | O=C(CC(F)(F)F)NCCc1ccccc1 | -54 | -56 |
| OC(=CC(F)(F)F)NCCc1ccccc1 | O=C(CC(F)(F)F)NCCc1ccccc1 | -87 | -88 |
| OC(=CC(F)(F)F)NCF | O=C(CC(F)(F)F)NCF | -78 | -80 |
| OC(CC(F)(F)F)=NCF | O=C(CC(F)(F)F)NCF | -52 | -53 |
| OC(CC(F)(F)F)=NCc1ccccc1 | O=C(CC(F)(F)F)NCc1ccccc1 | -60 | -60 |
| OC(=CC(F)(F)F)NCc1ccccc1 | O=C(CC(F)(F)F)NCc1ccccc1 | -85 | -85 |